Molecules relaxed and distorted: calculated positions (Å); atoms in the order of the SMILES, hydrogens last

**C/N=C(/CC(C)C)[S@](C)=O**

7.030 eV higher:
{"atoms": ["C", "N", "C", "C", "C", "C", "C", "S", "C", "O", "H", "H", "H", "H", "H", "H", "H", "H", "H", "H", "H", "H", "H", "H", "H"],
 "positions": [[0.011, 1.328, 2.895], [-0.429, 1.233, 1.435], [0.155, 0.604, 0.535], [0.009, 0.234, -0.799], [-1.019, -0.949, -1.217], [-2.193, -0.899, -0.558], [-0.794, -1.213, -2.765], [1.747, -0.527, 1.055], [2.879, 0.912, 0.958], [2.048, -1.402, -0.152], [-1.03, 1.256, 3.427], [0.42, 2.201, 2.923], [0.485, 0.605, 3.161], [-0.793, 1.22, -1.166], [0.846, 0.259, -1.478], [-0.204, -1.87, -0.891], [-2.951, -0.167, -1.005], [-2.854, -1.904, -0.748], [-2.132, -0.74, 0.574], [-1.641, -0.438, -3.186], [0.041, -1.314, -3.069], [-1.398, -1.928, -2.996], [2.568, 1.733, 1.811], [3.796, 0.516, 1.094], [2.779, 1.234, -0.017]]}

Relaxed:
{"atoms": ["C", "N", "C", "C", "C", "C", "C", "S", "C", "O", "H", "H", "H", "H", "H", "H", "H", "H", "H", "H", "H", "H", "H", "H", "H"],
 "positions": [[-0.083, 1.275, 2.756], [-0.436, 1.174, 1.35], [0.249, 0.469, 0.554], [-0.098, 0.309, -0.893], [-0.904, -0.97, -1.176], [-2.283, -0.911, -0.533], [-1.015, -1.172, -2.681], [1.732, -0.509, 1.065], [2.84, 0.912, 1.009], [2.101, -1.374, -0.081], [-1.001, 1.269, 3.339], [0.401, 2.237, 2.927], [0.571, 0.479, 3.117], [-0.677, 1.184, -1.19], [0.823, 0.271, -1.477], [-0.346, -1.811, -0.758], [-2.863, -0.087, -0.952], [-2.829, -1.836, -0.717], [-2.225, -0.759, 0.543], [-1.544, -0.336, -3.141], [-0.029, -1.247, -3.138], [-1.566, -2.084, -2.909], [2.538, 1.644, 1.755], [3.836, 0.534, 1.226], [2.808, 1.335, 0.006]]}

**C=C(CO/C=C\CC)Cc1ccccc1**

Relaxed:
{"atoms": ["C", "C", "C", "O", "C", "C", "C", "C", "C", "C", "C", "C", "C", "C", "C", "H", "H", "H", "H", "H", "H", "H", "H", "H", "H", "H", "H", "H", "H", "H", "H", "H", "H"],
 "positions": [[3.23, -0.909, -0.34], [1.965, -0.487, -0.314], [1.609, 0.866, 0.236], [0.514, 0.803, 1.145], [0.783, 0.113, 2.292], [-0.186, -0.317, 3.1], [-1.65, -0.117, 2.862], [-2.284, 0.791, 3.915], [0.818, -1.311, -0.837], [0.057, -0.596, -1.927], [-1.208, -0.063, -1.69], [-1.89, 0.619, -2.692], [-1.31, 0.779, -3.945], [-0.046, 0.254, -4.191], [0.632, -0.428, -3.188], [4.031, -0.301, 0.058], [3.496, -1.866, -0.767], [1.269, 1.522, -0.563], [2.477, 1.32, 0.721], [1.832, -0.048, 2.509], [0.125, -0.815, 4.008], [-1.796, 0.31, 1.87], [-2.154, -1.086, 2.875], [-3.354, 0.9, 3.748], [-1.83, 1.78, 3.889], [-2.139, 0.383, 4.915], [0.138, -1.531, -0.012], [1.205, -2.261, -1.208], [-1.654, -0.179, -0.711], [-2.872, 1.026, -2.493], [-1.839, 1.309, -4.725], [0.412, 0.374, -5.164], [1.619, -0.83, -3.379]]}

0.378 eV higher:
{"atoms": ["C", "C", "C", "O", "C", "C", "C", "C", "C", "C", "C", "C", "C", "C", "C", "H", "H", "H", "H", "H", "H", "H", "H", "H", "H", "H", "H", "H", "H", "H", "H", "H", "H"],
 "positions": [[3.23, -0.909, -0.34], [1.965, -0.487, -0.314], [1.609, 0.866, 0.236], [0.514, 0.803, 1.145], [0.783, 0.113, 2.292], [-0.186, -0.317, 3.1], [-1.65, -0.117, 2.862], [-2.284, 0.791, 3.915], [0.818, -1.311, -0.837], [0.057, -0.596, -1.927], [-1.208, -0.063, -1.69], [-1.89, 0.619, -2.692], [-1.31, 0.779, -3.945], [-0.046, 0.254, -4.191], [0.632, -0.428, -3.188], [4.031, -0.301, 0.058], [3.496, -1.866, -0.767], [1.269, 1.522, -0.563], [2.477, 1.32, 0.721], [1.832, -0.048, 2.509], [0.125, -0.815, 4.008], [-1.796, 0.31, 1.87], [-2.154, -1.086, 2.875], [-3.354, 0.9, 3.748], [-1.83, 1.78, 3.889], [-2.139, 0.383, 4.915], [0.138, -1.531, -0.012], [1.205, -2.261, -1.208], [-1.601, -0.165, -0.828], [-2.872, 1.026, -2.493], [-1.839, 1.309, -4.725], [0.412, 0.374, -5.164], [1.619, -0.83, -3.379]]}

**CC(=O)N/C=C/C(=O)OCCF**

6.784 eV higher:
{"atoms": ["C", "C", "O", "N", "C", "C", "C", "O", "O", "C", "C", "F", "H", "H", "H", "H", "H", "H", "H", "H", "H", "H"],
 "positions": [[0.263, -3.775, -2.876], [-0.635, -2.869, -1.849], [-1.702, -2.983, -1.753], [0.423, -1.849, -1.349], [-0.134, -0.939, -0.342], [0.587, -0.038, 0.097], [-0.01, 0.921, 0.99], [-1.212, 0.751, 1.397], [0.696, 1.591, 1.498], [0.153, 2.727, 2.466], [-0.29, 3.873, 1.83], [0.477, 4.632, 0.979], [1.178, -3.349, -3.374], [-0.36, -4.05, -3.855], [0.531, -4.631, -2.323], [1.303, -1.882, -1.638], [-1.356, -0.993, -0.263], [1.7, 0.139, -0.076], [-0.446, 2.21, 3.245], [1.062, 3.034, 3.17], [-1.157, 3.52, 1.137], [-0.867, 4.548, 2.606]]}

Relaxed:
{"atoms": ["C", "C", "O", "N", "C", "C", "C", "O", "O", "C", "C", "F", "H", "H", "H", "H", "H", "H", "H", "H", "H", "H"],
 "positions": [[0.25, -3.817, -2.874], [-0.485, -2.888, -1.945], [-1.668, -2.984, -1.709], [0.303, -1.919, -1.349], [-0.197, -1.01, -0.444], [0.537, -0.059, 0.146], [-0.108, 0.857, 1.091], [-1.273, 0.848, 1.412], [0.79, 1.741, 1.578], [0.262, 2.695, 2.502], [-0.419, 3.836, 1.798], [0.511, 4.573, 1.083], [1.178, -3.39, -3.248], [-0.402, -4.067, -3.704], [0.481, -4.734, -2.334], [1.278, -1.877, -1.591], [-1.253, -1.118, -0.239], [1.592, 0.072, -0.045], [-0.447, 2.21, 3.172], [1.121, 3.059, 3.058], [-1.174, 3.474, 1.103], [-0.88, 4.497, 2.533]]}

**Cc1ccc(CC(=O)/N=C\C2CC2)cc1**

2.005 eV higher:
{"atoms": ["C", "C", "C", "C", "C", "C", "C", "O", "N", "C", "C", "C", "C", "C", "C", "H", "H", "H", "H", "H", "H", "H", "H", "H", "H", "H", "H", "H", "H", "H"],
 "positions": [[-3.353, 1.324, 0.829], [-2.169, 1.006, -0.1], [-2.001, -0.399, -0.558], [-1.024, -0.753, -1.359], [-0.021, 0.132, -1.747], [1.126, -0.304, -2.599], [2.332, -0.599, -1.542], [3.343, 0.111, -1.587], [2.163, -1.742, -0.917], [1.837, -1.751, 0.423], [1.6, -0.471, 1.146], [0.48, -0.596, 2.14], [1.866, -0.608, 2.651], [-0.137, 1.438, -1.38], [-1.158, 1.85, -0.522], [-4.261, 1.001, 0.464], [-3.206, 0.924, 1.764], [-3.313, 2.425, 0.925], [-2.835, -1.119, -0.236], [-0.883, -1.808, -1.674], [0.961, -1.24, -3.182], [1.489, 0.477, -3.205], [1.745, -2.661, 0.92], [1.874, 0.423, 0.662], [-0.138, 0.409, 2.308], [-0.092, -1.471, 2.2], [2.328, 0.273, 3.131], [2.217, -1.478, 3.001], [0.587, 2.263, -1.653], [-1.315, 2.95, -0.217]]}

Relaxed:
{"atoms": ["C", "C", "C", "C", "C", "C", "C", "O", "N", "C", "C", "C", "C", "C", "C", "H", "H", "H", "H", "H", "H", "H", "H", "H", "H", "H", "H", "H", "H", "H"],
 "positions": [[-3.317, 1.338, 0.8], [-2.181, 0.929, -0.094], [-2.057, -0.391, -0.53], [-1.0, -0.783, -1.341], [-0.034, 0.138, -1.744], [1.16, -0.289, -2.56], [2.333, -0.592, -1.643], [3.342, 0.072, -1.615], [2.162, -1.757, -0.883], [1.864, -1.693, 0.353], [1.634, -0.487, 1.155], [0.486, -0.529, 2.139], [1.887, -0.576, 2.642], [-0.156, 1.458, -1.316], [-1.216, 1.847, -0.503], [-4.268, 0.962, 0.424], [-3.184, 0.938, 1.806], [-3.384, 2.421, 0.878], [-2.801, -1.121, -0.234], [-0.92, -1.812, -1.664], [0.922, -1.186, -3.132], [1.476, 0.499, -3.239], [1.753, -2.641, 0.881], [1.833, 0.459, 0.674], [-0.079, 0.384, 2.25], [-0.099, -1.437, 2.174], [2.298, 0.301, 3.116], [2.258, -1.517, 3.021], [0.586, 2.187, -1.621], [-1.297, 2.88, -0.189]]}

**C=C[C@H](Nc1ccc(N)cc1)C(=O)O**

Relaxed:
{"atoms": ["C", "C", "C", "N", "C", "C", "C", "C", "N", "C", "C", "C", "O", "O", "H", "H", "H", "H", "H", "H", "H", "H", "H", "H", "H", "H"],
 "positions": [[-3.199, 0.94, -2.136], [-2.973, -0.207, -1.499], [-1.671, -0.623, -0.869], [-0.731, 0.475, -0.767], [0.292, 0.368, 0.213], [0.775, -0.858, 0.657], [1.817, -0.912, 1.579], [2.399, 0.25, 2.077], [3.402, 0.194, 3.054], [1.908, 1.478, 1.63], [0.874, 1.534, 0.711], [-1.106, -1.743, -1.756], [-1.508, -2.871, -1.707], [-0.163, -1.341, -2.612], [-2.442, 1.7, -2.264], [-4.167, 1.141, -2.569], [-3.752, -0.955, -1.435], [-1.879, -1.083, 0.102], [-1.213, 1.357, -0.681], [0.36, -1.789, 0.296], [2.176, -1.877, 1.913], [4.016, 0.992, 3.049], [3.937, -0.659, 3.035], [2.335, 2.396, 2.012], [0.514, 2.498, 0.372], [0.004, -0.404, -2.402]]}

2.047 eV higher:
{"atoms": ["C", "C", "C", "N", "C", "C", "C", "C", "N", "C", "C", "C", "O", "O", "H", "H", "H", "H", "H", "H", "H", "H", "H", "H", "H", "H"],
 "positions": [[-3.174, 1.016, -2.099], [-2.96, -0.212, -1.563], [-1.652, -0.632, -0.895], [-0.67, 0.471, -0.815], [0.31, 0.332, 0.163], [0.753, -0.816, 0.6], [1.888, -0.931, 1.619], [2.425, 0.303, 2.019], [3.401, 0.24, 3.035], [1.955, 1.481, 1.652], [0.864, 1.489, 0.742], [-1.125, -1.786, -1.7], [-1.535, -2.903, -1.684], [-0.167, -1.311, -2.711], [-2.411, 1.641, -2.285], [-4.079, 1.151, -2.583], [-3.769, -0.95, -1.468], [-1.848, -1.09, 0.093], [-1.224, 1.286, -0.582], [0.337, -1.804, 0.305], [2.133, -1.873, 1.869], [3.973, 0.992, 3.01], [3.889, -0.646, 3.095], [2.309, 2.408, 2.08], [0.519, 2.548, 0.335], [-0.064, -0.46, -2.417]]}

**C[C@H](N)C(=O)NCCC#N**

Relaxed:
{"atoms": ["C", "C", "N", "C", "O", "N", "C", "C", "C", "N", "H", "H", "H", "H", "H", "H", "H", "H", "H", "H", "H"],
 "positions": [[2.217, -1.756, -0.198], [0.748, -1.573, 0.153], [-0.084, -1.943, -0.991], [0.523, -0.117, 0.54], [0.858, 0.316, 1.633], [-0.031, 0.654, -0.421], [-0.351, 2.035, -0.163], [-1.55, 2.179, 0.781], [-2.734, 1.529, 0.222], [-3.639, 0.991, -0.256], [2.438, -2.809, -0.373], [2.843, -1.401, 0.617], [2.458, -1.196, -1.101], [0.525, -2.149, 1.054], [-1.03, -2.15, -0.7], [0.28, -2.775, -1.433], [-0.349, 0.179, -1.25], [0.506, 2.515, 0.307], [-0.554, 2.525, -1.112], [-1.306, 1.715, 1.735], [-1.77, 3.231, 0.958]]}

0.435 eV higher:
{"atoms": ["C", "C", "N", "C", "O", "N", "C", "C", "C", "N", "H", "H", "H", "H", "H", "H", "H", "H", "H", "H", "H"],
 "positions": [[2.265, -1.74, -0.228], [0.793, -1.573, 0.144], [-0.063, -1.949, -0.988], [0.505, -0.1, 0.538], [0.884, 0.302, 1.654], [-0.022, 0.657, -0.424], [-0.347, 2.033, -0.161], [-1.567, 2.169, 0.771], [-2.757, 1.538, 0.204], [-3.626, 0.998, -0.269], [2.396, -2.801, -0.362], [2.856, -1.378, 0.62], [2.45, -1.202, -1.062], [0.534, -2.161, 1.074], [-1.054, -2.156, -0.678], [0.282, -2.793, -1.441], [-0.334, 0.172, -1.281], [0.481, 2.54, 0.257], [-0.533, 2.563, -1.136], [-1.312, 1.724, 1.754], [-1.77, 3.212, 0.962]]}